Torsional energies of c1csc([C@@H]2CCN=N2)c1, calculated (gas phase, the rest relaxed at each angle, atoms numbered as in the SMILES, hydrogens last, machine-learned potential, ±0.004 eV)

S3-C4-C5-C6 angle (degrees): torsional energy (eV)
- 0: 0.028
- 60: 0.002
- 120: 0.038
- 180: 0.024
- 240: 0.025
- 300: 0.010